# Bond strengths (calculated, isolated molecules, 298.15 K, some bonds left out, from a machine-learned potential, ±0.5 kcal/mol)

## CCCOC(=O)Cc1ccccc1

{"bond": "C-C", "radicals_formed": "methyl radical ([CH3]) + [CH2]COC(=O)Cc1ccccc1", "bond_dissociation_enthalpy_kcal_per_mol": 91.4}
{"bond": "C-C", "radicals_formed": "ethyl radical ([CH2]C) + [CH2]OC(=O)Cc1ccccc1", "bond_dissociation_enthalpy_kcal_per_mol": 90.1}
{"bond": "C-O", "radicals_formed": "[CH2]CC + [O]C(=O)Cc1ccccc1", "bond_dissociation_enthalpy_kcal_per_mol": 90.4}
{"bond": "C-O", "radicals_formed": "CCC[O] + O=[C]Cc1ccccc1", "bond_dissociation_enthalpy_kcal_per_mol": 100.7}
{"bond": "C-C", "radicals_formed": "CCCO[C]=O + benzyl radical ([CH2]c1ccccc1)", "bond_dissociation_enthalpy_kcal_per_mol": 81.0}
{"bond": "C-C", "radicals_formed": "[CH2]C(=O)OCCC + phenyl radical ([c]1ccccc1)", "bond_dissociation_enthalpy_kcal_per_mol": 99.2}
{"bond": "C-H", "radicals_formed": "[CH2]CCOC(=O)Cc1ccccc1 + hydrogen atom ([H])", "bond_dissociation_enthalpy_kcal_per_mol": 101.8}
{"bond": "C-H", "radicals_formed": "C[CH]COC(=O)Cc1ccccc1 + hydrogen atom ([H])", "bond_dissociation_enthalpy_kcal_per_mol": 99.2}
{"bond": "C-H", "radicals_formed": "CC[CH]OC(=O)Cc1ccccc1 + hydrogen atom ([H])", "bond_dissociation_enthalpy_kcal_per_mol": 98.6}
{"bond": "C-H", "radicals_formed": "CCCOC(=O)[CH]c1ccccc1 + hydrogen atom ([H])", "bond_dissociation_enthalpy_kcal_per_mol": 85.0}
{"bond": "C-H", "radicals_formed": "CCCOC(=O)Cc1[c]cccc1 + hydrogen atom ([H])", "bond_dissociation_enthalpy_kcal_per_mol": 113.0}
{"bond": "C-H", "radicals_formed": "CCCOC(=O)Cc1c[c]ccc1 + hydrogen atom ([H])", "bond_dissociation_enthalpy_kcal_per_mol": 112.7}
{"bond": "C-H", "radicals_formed": "CCCOC(=O)Cc1cc[c]cc1 + hydrogen atom ([H])", "bond_dissociation_enthalpy_kcal_per_mol": 112.9}

## CCOC(=O)CC

{"bond": "C-C", "radicals_formed": "methyl radical ([CH3]) + [CH2]OC(=O)CC", "bond_dissociation_enthalpy_kcal_per_mol": 90.1}
{"bond": "C-O", "radicals_formed": "ethyl radical ([CH2]C) + CCC([O])=O", "bond_dissociation_enthalpy_kcal_per_mol": 89.5}
{"bond": "C-O", "radicals_formed": "CC[O] + CC[C]=O", "bond_dissociation_enthalpy_kcal_per_mol": 100.1}
{"bond": "C-C", "radicals_formed": "CCO[C]=O + ethyl radical ([CH2]C)", "bond_dissociation_enthalpy_kcal_per_mol": 93.1}
{"bond": "C-C", "radicals_formed": "[CH2]C(=O)OCC + methyl radical ([CH3])", "bond_dissociation_enthalpy_kcal_per_mol": 86.6}
{"bond": "C-H", "radicals_formed": "[CH2]COC(=O)CC + hydrogen atom ([H])", "bond_dissociation_enthalpy_kcal_per_mol": 102.9}
{"bond": "C-H", "radicals_formed": "C[CH]OC(=O)CC + hydrogen atom ([H])", "bond_dissociation_enthalpy_kcal_per_mol": 97.8}
{"bond": "C-H", "radicals_formed": "C[CH]C(=O)OCC + hydrogen atom ([H])", "bond_dissociation_enthalpy_kcal_per_mol": 93.6}
{"bond": "C-H", "radicals_formed": "[CH2]CC(=O)OCC + hydrogen atom ([H])", "bond_dissociation_enthalpy_kcal_per_mol": 101.8}

## CCOC(=O)CC#N

{"bond": "C-C", "radicals_formed": "methyl radical ([CH3]) + [CH2]OC(=O)CC#N", "bond_dissociation_enthalpy_kcal_per_mol": 91.4}
{"bond": "C-O", "radicals_formed": "ethyl radical ([CH2]C) + N#CCC([O])=O", "bond_dissociation_enthalpy_kcal_per_mol": 92.2}
{"bond": "C-O", "radicals_formed": "CC[O] + N#CC[C]=O", "bond_dissociation_enthalpy_kcal_per_mol": 101.4}
{"bond": "C-C", "radicals_formed": "CCO[C]=O + [CH2]C#N", "bond_dissociation_enthalpy_kcal_per_mol": 82.7}
{"bond": "C-C", "radicals_formed": "[CH2]C(=O)OCC + [C]#N", "bond_dissociation_enthalpy_kcal_per_mol": 113.2}
{"bond": "C-H", "radicals_formed": "[CH2]COC(=O)CC#N + hydrogen atom ([H])", "bond_dissociation_enthalpy_kcal_per_mol": 103.0}
{"bond": "C-H", "radicals_formed": "C[CH]OC(=O)CC#N + hydrogen atom ([H])", "bond_dissociation_enthalpy_kcal_per_mol": 98.5}
{"bond": "C-H", "radicals_formed": "CCOC(=O)[CH]C#N + hydrogen atom ([H])", "bond_dissociation_enthalpy_kcal_per_mol": 91.2}

## CCOC(=O)CC(=O)OO

{"bond": "C-C", "radicals_formed": "methyl radical ([CH3]) + [CH2]OC(=O)CC(=O)OO", "bond_dissociation_enthalpy_kcal_per_mol": 91.4}
{"bond": "C-O", "radicals_formed": "ethyl radical ([CH2]C) + [O]C(=O)CC(=O)OO", "bond_dissociation_enthalpy_kcal_per_mol": 92.3}
{"bond": "C-O", "radicals_formed": "CC[O] + O=[C]CC(=O)OO", "bond_dissociation_enthalpy_kcal_per_mol": 101.2}
{"bond": "C-C", "radicals_formed": "CCO[C]=O + [CH2]C(=O)OO", "bond_dissociation_enthalpy_kcal_per_mol": 86.4}
{"bond": "C-O", "radicals_formed": "CCOC(=O)C[C]=O + [O]O", "bond_dissociation_enthalpy_kcal_per_mol": 81.8}
{"bond": "O-O", "radicals_formed": "CCOC(=O)CC([O])=O + hydroxyl radical ([OH])", "bond_dissociation_enthalpy_kcal_per_mol": 46.3}
{"bond": "C-H", "radicals_formed": "[CH2]COC(=O)CC(=O)OO + hydrogen atom ([H])", "bond_dissociation_enthalpy_kcal_per_mol": 103.1}
{"bond": "C-H", "radicals_formed": "C[CH]OC(=O)CC(=O)OO + hydrogen atom ([H])", "bond_dissociation_enthalpy_kcal_per_mol": 98.6}
{"bond": "C-H", "radicals_formed": "CCOC(=O)[CH]C(=O)OO + hydrogen atom ([H])", "bond_dissociation_enthalpy_kcal_per_mol": 96.4}
{"bond": "O-H", "radicals_formed": "CCOC(=O)CC(=O)O[O] + hydrogen atom ([H])", "bond_dissociation_enthalpy_kcal_per_mol": 96.0}

## CCOC(=O)CC(F)(F)F

{"bond": "C-C", "radicals_formed": "methyl radical ([CH3]) + [CH2]OC(=O)CC(F)(F)F", "bond_dissociation_enthalpy_kcal_per_mol": 91.0}
{"bond": "C-O", "radicals_formed": "ethyl radical ([CH2]C) + [O]C(=O)CC(F)(F)F", "bond_dissociation_enthalpy_kcal_per_mol": 91.8}
{"bond": "C-O", "radicals_formed": "CC[O] + O=[C]CC(F)(F)F", "bond_dissociation_enthalpy_kcal_per_mol": 100.5}
{"bond": "C-C", "radicals_formed": "CCO[C]=O + [CH2]C(F)(F)F", "bond_dissociation_enthalpy_kcal_per_mol": 92.3}
{"bond": "C-C", "radicals_formed": "[CH2]C(=O)OCC + F[C](F)F", "bond_dissociation_enthalpy_kcal_per_mol": 93.5}
{"bond": "C-F", "radicals_formed": "CCOC(=O)C[C](F)F + fluorine atom ([F])", "bond_dissociation_enthalpy_kcal_per_mol": 126.7}
{"bond": "C-H", "radicals_formed": "[CH2]COC(=O)CC(F)(F)F + hydrogen atom ([H])", "bond_dissociation_enthalpy_kcal_per_mol": 102.9}
{"bond": "C-H", "radicals_formed": "C[CH]OC(=O)CC(F)(F)F + hydrogen atom ([H])", "bond_dissociation_enthalpy_kcal_per_mol": 98.3}
{"bond": "C-H", "radicals_formed": "CCOC(=O)[CH]C(F)(F)F + hydrogen atom ([H])", "bond_dissociation_enthalpy_kcal_per_mol": 100.1}

## CCOC(=O)CC(N)=O

{"bond": "C-C", "radicals_formed": "methyl radical ([CH3]) + [CH2]OC(=O)CC(N)=O", "bond_dissociation_enthalpy_kcal_per_mol": 91.0}
{"bond": "C-O", "radicals_formed": "ethyl radical ([CH2]C) + NC(=O)CC([O])=O", "bond_dissociation_enthalpy_kcal_per_mol": 92.1}
{"bond": "C-O", "radicals_formed": "CC[O] + NC(=O)C[C]=O", "bond_dissociation_enthalpy_kcal_per_mol": 101.7}
{"bond": "C-C", "radicals_formed": "CCO[C]=O + [CH2]C(N)=O", "bond_dissociation_enthalpy_kcal_per_mol": 90.7}
{"bond": "C-C", "radicals_formed": "[CH2]C(=O)OCC + N[C]=O", "bond_dissociation_enthalpy_kcal_per_mol": 84.4}
{"bond": "C-N", "radicals_formed": "CCOC(=O)C[C]=O + amino radical ([NH2])", "bond_dissociation_enthalpy_kcal_per_mol": 101.8}
{"bond": "C-H", "radicals_formed": "[CH2]COC(=O)CC(N)=O + hydrogen atom ([H])", "bond_dissociation_enthalpy_kcal_per_mol": 103.1}
{"bond": "C-H", "radicals_formed": "C[CH]OC(=O)CC(N)=O + hydrogen atom ([H])", "bond_dissociation_enthalpy_kcal_per_mol": 98.3}
{"bond": "C-H", "radicals_formed": "CCOC(=O)[CH]C(N)=O + hydrogen atom ([H])", "bond_dissociation_enthalpy_kcal_per_mol": 92.9}
{"bond": "N-H", "radicals_formed": "CCOC(=O)CC([NH])=O + hydrogen atom ([H])", "bond_dissociation_enthalpy_kcal_per_mol": 114.7}

## CCOC(=O)CC1CC1

{"bond": "C-C", "radicals_formed": "methyl radical ([CH3]) + [CH2]OC(=O)CC1CC1", "bond_dissociation_enthalpy_kcal_per_mol": 90.1}
{"bond": "C-O", "radicals_formed": "ethyl radical ([CH2]C) + [O]C(=O)CC1CC1", "bond_dissociation_enthalpy_kcal_per_mol": 89.2}
{"bond": "C-O", "radicals_formed": "CC[O] + O=[C]CC1CC1", "bond_dissociation_enthalpy_kcal_per_mol": 100.0}
{"bond": "C-C", "radicals_formed": "CCO[C]=O + [CH2]C1CC1", "bond_dissociation_enthalpy_kcal_per_mol": 90.1}
{"bond": "C-C", "radicals_formed": "[CH2]C(=O)OCC + [CH]1CC1", "bond_dissociation_enthalpy_kcal_per_mol": 94.6}
{"bond": "C-H", "radicals_formed": "[CH2]COC(=O)CC1CC1 + hydrogen atom ([H])", "bond_dissociation_enthalpy_kcal_per_mol": 102.9}
{"bond": "C-H", "radicals_formed": "C[CH]OC(=O)CC1CC1 + hydrogen atom ([H])", "bond_dissociation_enthalpy_kcal_per_mol": 97.8}
{"bond": "C-H", "radicals_formed": "CCOC(=O)[CH]C1CC1 + hydrogen atom ([H])", "bond_dissociation_enthalpy_kcal_per_mol": 90.2}
{"bond": "C-H", "radicals_formed": "CCOC(=O)C[C]1CC1 + hydrogen atom ([H])", "bond_dissociation_enthalpy_kcal_per_mol": 106.6}
{"bond": "C-H", "radicals_formed": "CCOC(=O)CC1[CH]C1 + hydrogen atom ([H])", "bond_dissociation_enthalpy_kcal_per_mol": 108.9}

## CCOC(=O)CC1CCC1

{"bond": "C-C", "radicals_formed": "methyl radical ([CH3]) + [CH2]OC(=O)CC1CCC1", "bond_dissociation_enthalpy_kcal_per_mol": 90.1}
{"bond": "C-O", "radicals_formed": "ethyl radical ([CH2]C) + [O]C(=O)CC1CCC1", "bond_dissociation_enthalpy_kcal_per_mol": 89.3}
{"bond": "C-O", "radicals_formed": "CC[O] + O=[C]CC1CCC1", "bond_dissociation_enthalpy_kcal_per_mol": 100.1}
{"bond": "C-C", "radicals_formed": "CCO[C]=O + [CH2]C1CCC1", "bond_dissociation_enthalpy_kcal_per_mol": 92.6}
{"bond": "C-C", "radicals_formed": "[CH2]C(=O)OCC + [CH]1CCC1", "bond_dissociation_enthalpy_kcal_per_mol": 87.1}
{"bond": "C-H", "radicals_formed": "[CH2]COC(=O)CC1CCC1 + hydrogen atom ([H])", "bond_dissociation_enthalpy_kcal_per_mol": 102.8}
{"bond": "C-H", "radicals_formed": "C[CH]OC(=O)CC1CCC1 + hydrogen atom ([H])", "bond_dissociation_enthalpy_kcal_per_mol": 97.8}
{"bond": "C-H", "radicals_formed": "CCOC(=O)[CH]C1CCC1 + hydrogen atom ([H])", "bond_dissociation_enthalpy_kcal_per_mol": 93.4}
{"bond": "C-H", "radicals_formed": "CCOC(=O)C[C]1CCC1 + hydrogen atom ([H])", "bond_dissociation_enthalpy_kcal_per_mol": 98.8}
{"bond": "C-H", "radicals_formed": "CCOC(=O)CC1[CH]CC1 + hydrogen atom ([H])", "bond_dissociation_enthalpy_kcal_per_mol": 100.5}
{"bond": "C-H", "radicals_formed": "CCOC(=O)CC1C[CH]C1 + hydrogen atom ([H])", "bond_dissociation_enthalpy_kcal_per_mol": 100.1}